**Calculated tautomeric equilibria (gas phase, 298.15 K, ±0.2 to 0.9 kcal/mol)**

tautomer A: tautomer B, ΔH (A to B) (kcal/mol), ΔG (A to B) (kcal/mol)
C=COC(=O)CNC(C)=O: C=COC(O)=CNC(=C)O, 50.0, 50.5
C=COC(=O)CNC(C)=O: C=COC(O)=CNC(C)=O, 20.2, 21.3
C=COC(=O)CNC(C)=O: C=COC(=O)CN=C(C)O, 13.8, 15.4
C=COC(=O)CNC(C)=O: C=COC(O)=CN=C(C)O, 31.9, 32.3
O=CN1CC(C(=O)O)CC1=O: O=CN1CC(C(=O)O)C=C1O, 18.4, 18.9
O=CN1CC(C(=O)O)CC1=O: O=CN1CC(=C(O)O)C=C1O, 39.9, 39.1
O=CN1CC(C(=O)O)CC1=O: O=CN1CC(=C(O)O)CC1=O, 23.8, 23.1
O=C1OCC(CCl)C1CO: OCC1=C(O)OCC1CCl, 22.9, 22.4
CN(C)c1ccc2nc(C=O)[nH]c2c1: CN(C)c1ccc2c(c1)=NC(C=O)N=2, 32.0, 31.8
CN(C)c1ccc2nc(C=O)[nH]c2c1: CN(C)c1ccc2c(c1)=NC(=CO)N=2, 21.6, 22.1
CN(C)c1ccc2nc(C=O)[nH]c2c1: CN(C)c1ccc2[nH]c(C=O)nc2c1, 1.2, 1.3
O=C1CCCN1Cl: OC1=CCCN1Cl, 21.6, 21.7
ON=Cc1cc(O)[nH]n1: O=C1CC(=CNO)N=N1, 23.3, 23.6
ON=Cc1cc(O)[nH]n1: O=NC=C1CC(O)=NN1, 22.8, 23.7
ON=Cc1cc(O)[nH]n1: O=C1CC(=C=NO)NN1, 36.2, 35.5
ON=Cc1cc(O)[nH]n1: O=NCc1cc(O)n[nH]1, 15.9, 15.5
CC(=O)NC1CCCN1: CC(O)=NC1CCCN1, 9.7, 10.8
CC(=O)NC1CCCN1: C=C(O)NC1CCCN1, 23.5, 25.2
O=C(O)c1nnnc2c1CCC(C(=O)Cl)C(F)C2CCO: O=C(O)c1nnnc2c1CCC(=C(O)Cl)C(F)C2CCO, 16.0, 15.6
O=C(O)CC(=O)c1cccc(Cl)c1: O=C(C=C(O)O)c1cccc(Cl)c1, 3.5, 4.3
O=C(O)CC(=O)c1cccc(Cl)c1: O=C(O)C=C(O)c1cccc(Cl)c1, -3.1, -2.4
O=C(O)C(O)C(=O)Cc1ccc(F)cc1: O=C(Cc1ccc(F)cc1)C(=O)C(O)O, 21.3, 20.0
O=C(O)C(O)C(=O)Cc1ccc(F)cc1: O=C(C(O)=Cc1ccc(F)cc1)C(O)O, 18.5, 18.0
O=C(O)C(O)C(=O)Cc1ccc(F)cc1: O=C(O)C(O)=C(O)Cc1ccc(F)cc1, 3.7, 3.5
O=C(O)C(O)C(=O)Cc1ccc(F)cc1: OC(=Cc1ccc(F)cc1)C(O)=C(O)O, 28.3, 28.2
O=C(COS(=O)(=O)O)CC(F)(F)F: O=S(=O)(O)OCC(O)=CC(F)(F)F, 11.8, 11.4
O=C(COS(=O)(=O)O)CC(F)(F)F: O=S(=O)(O)OC=C(O)CC(F)(F)F, 11.1, 10.1
C#CCC=N: C#CC=CN, -4.8, -4.8